**Bonds broken and formed, calculated (gas phase, 298.15 K, bond dissociation enthalpies in kJ/mol, ±2 kJ/mol)**

CCCNC(=O)NCC(=O)OC + O -> COC(=O)CNC(=O)NCC(C)O + [H][H]: ΔH 68.4 kJ/mol
  broken: C-H in CCCNC(=O)NCC(=O)OC 414.2, O-H in O 496.4
  formed: C-O in COC(=O)CNC(=O)NCC(C)O 406.8, H-H in [H][H] 435.4

CCCNC(=O)NCF + Cl -> CC(Cl)CNC(=O)NCF + [H][H]: ΔH 47.0 kJ/mol
  broken: C-H in CCCNC(=O)NCF 416.9, Cl-H in Cl 431.1
  formed: C-Cl in CC(Cl)CNC(=O)NCF 365.6, H-H in [H][H] 435.4